# Geometry and vibrations of C[Si](C)(C)O/N=C\[C@H]1CCCS1, C8H17NOSSi, calculated (gas phase, Å, at the energy minimum)

29
C[Si](C)(C)O/N=C\[C@H]1CCCS1
C 3.2942 1.4002 -0.5028
Si 1.7199 1.3075 -1.4820
C 0.9726 2.9864 -1.7437
C 1.9943 0.4226 -3.0915
O 0.5387 0.5139 -0.5857
N 0.9707 -0.7849 -0.2599
C 0.1496 -1.3932 0.5054
C -1.1410 -0.8826 1.0468
C -2.2830 -1.8851 0.8937
C -3.3200 -1.5240 1.9468
C -2.5606 -1.4181 3.2628
S -0.9708 -0.6203 2.8577
H 3.1277 1.8838 0.4602
H 3.6886 0.4015 -0.3165
H 4.0532 1.9707 -1.0406
H 1.6426 3.6191 -2.3278
H 0.7861 3.4841 -0.7921
H 0.0264 2.9159 -2.2806
H 2.3602 -0.5890 -2.9162
H 2.7308 0.9487 -3.7013
H 1.0692 0.3556 -3.6647
H 0.4640 -2.3914 0.7889
H -1.3857 0.0663 0.5804
H -2.6836 -1.8564 -0.1194
H -1.9067 -2.8939 1.0815
H -4.1159 -2.2661 2.0100
H -3.7709 -0.5610 1.7032
H -3.0782 -0.8085 3.9992
H -2.3724 -2.4020 3.6883

Vibrational wavenumbers, cm⁻¹: 13, 26, 55, 68, 93, 130, 143, 151, 154, 187, 192, 215, 226, 261, 283, 291, 372, 462, 519, 530, 594, 644, 678, 699, 700, 702, 730, 771, 772, 826, 862, 871, 872, 893, 895, 922, 934, 959, 986, 1036, 1064, 1116, 1136, 1196, 1238, 1269, 1289, 1290, 1295, 1297, 1305, 1342, 1359, 1375, 1453, 1461, 1461, 1466, 1468, 1479, 1487, 1490, 1507, 1680, 3031, 3032, 3033, 3036, 3050, 3067, 3096, 3103, 3112, 3113, 3116, 3122, 3124, 3125, 3128, 3133, 3165
Zero-point energy: 6.560 eV
Entropy at 298.15 K (vibrations below 60 cm^-1 counted as 60): 531.8 J/(mol K)
Rotational constants (GHz): 1.577, 0.298, 0.289